# Reaction enthalpies from bond strengths (computed, gas phase, 298.15 K, bond dissociation enthalpies in kcal/mol, ±0.5 kcal/mol)

C#CCC(N)CO + chloromethane (CCl) -> methanol (CO) + C#CCC(N)CCl
Broken: O-C in C#CCC(N)CO 96.8, C-Cl in chloromethane (CCl) 83.6
Formed: O-C in methanol (CO) 91.8, C-Cl in C#CCC(N)CCl 85.6
ΔH = 180.4 - 177.4 = 3.0 kcal/mol

CC(=O)CNC[N+](=O)[O-] + chlorine (ClCl) -> O=C(CCl)CNC[N+](=O)[O-] + hydrogen chloride (Cl)
Broken: C-H in CC(=O)CNC[N+](=O)[O-] 96.4, Cl-Cl in chlorine (ClCl) 57.8
Formed: C-Cl in O=C(CCl)CNC[N+](=O)[O-] 74.9, H-Cl in hydrogen chloride (Cl) 103.0
ΔH = 154.2 - 177.9 = -23.7 kcal/mol

N#Cc1cocc1C=O + methane (C) -> acetaldehyde (CC=O) + N#Cc1ccoc1
Broken: C-C in N#Cc1cocc1C=O 104.9, C-H in methane (C) 104.7
Formed: C-C in acetaldehyde (CC=O) 84.4, C-H in N#Cc1ccoc1 121.7
ΔH = 209.6 - 206.1 = 3.5 kcal/mol

O=C(O)CBCBr + chlorine (ClCl) -> ClCBCBr + O=C(O)Cl
Broken: C-C in O=C(O)CBCBr 86.8, Cl-Cl in chlorine (ClCl) 57.8
Formed: C-Cl in ClCBCBr 77.7, C-Cl in O=C(O)Cl 84.1
ΔH = 144.6 - 161.8 = -17.2 kcal/mol

C#CCOC(=O)CS + chloromethane (CCl) -> C#CCOC(C)=O + SCCl
Broken: C-C in C#CCOC(=O)CS 85.7, C-Cl in chloromethane (CCl) 83.6
Formed: C-C in C#CCOC(C)=O 94.9, C-Cl in SCCl 76.0
ΔH = 169.3 - 170.9 = -1.6 kcal/mol

N=C(O)CBr + water (O) -> hydrogen peroxide (OO) + N=CCBr
Broken: O-C in N=C(O)CBr 109.2, O-H in water (O) 118.6
Formed: O-O in hydrogen peroxide (OO) 50.1, C-H in N=CCBr 98.0
ΔH = 227.8 - 148.1 = 79.7 kcal/mol